Enthalpies of isomers (calculated, gas phase, 298.15 K)

**C14H13FN4O5 (±1.4 kJ/mol)**

isomer: relative enthalpy (kJ/mol)
C=C(C(=O)O)c1c(Oc2ccncc2C)cc(F)n1/C(=N\O)NO: 0
C=C(C(=O)O)c1c(Oc2ccncc2C)cc(F)n1/C(=N/O)NO: 8

**C8H14S (±0.8 kJ/mol)**

C=C(C)[C@@H]1CC[C@H]1SC: 0
C=C(C)[C@@H]1CC[C@@H]1SC: 5

**C10H15O4P (±3 kJ/mol)**

CC(C)(C)c1cccc(OP(=O)(O)O)c1: 0
CC(C)(C)c1ccc(OP(=O)(O)O)cc1: 3
O=P(O)(O)OCCCCc1ccccc1: 11
COP(=O)(OC)OCc1ccc(C)cc1: 109
COP(=O)(OC)OCCc1ccccc1: 110
COc1ccc(CO[P@@](C)(=O)OC)cc1: 190
COc1ccc(COP(OC)OC)cc1: 350

**C6H11N2O3P (±0.9 kJ/mol)**

CP(C)/C=N/OC(=O)CC(N)=O: 0
CP(C)/C=N\OC(=O)CC(N)=O: 4

**C12H14N2O4 (±1.2 kJ/mol)**

CN(C)[C@@H]1COC(=O)[C@H]1c1ccc([N+](=O)[O-])cc1: 0
CN(C)[C@@H]1COC(=O)[C@@H]1c1ccc([N+](=O)[O-])cc1: 8

**C10H14N2O2S2 (±3 kJ/mol)**

CCO[C@@]1(C(N)=O)CSCCc2cnsc21: 0
O=S(=O)(Nc1cc[nH]c1)[C@@H]1C[C@H]2SCC[C@@H]12: 103
O=S(=O)(N[C@@H]1CCSc2cc[nH]c21)C1CC1: 104
CS[C@@H]1O[C@@H](Oc2ccnnc2)CCCS1: 186
O=[N+]([O-])[C@@H](c1nccs1)[C@@H]1CCCSCC1: 266

**C12H13NO (±3 kJ/mol)**

CC(C)c1ccc2ccc(O)nc2c1: 0
NCc1cccc2ccc(CO)cc12: 72
OCc1ccc(Cc2ccccc2)[nH]1: 98
N#CC[C@@H](CC=O)Cc1ccccc1: 105
NC(=O)/C=C/c1cccc(C2CC2)c1: 134
NC[C@@H](c1ccccc1)c1ccco1: 143
N#Cc1ccc(/C=C/CCCO)cc1: 151
C=CC[C@@](O)(C#N)Cc1ccccc1: 157
C=C[C@@H](C=O)/C=C/c1ccc(N)cc1: 201
C#CCN(C=O)CCc1ccccc1: 242
C=C/C=C/C=N/c1ccc(OC)cc1: 252
C(=C\Cc1ccccc1)/C=N/[C@@H]1CO1: 283

**C6H12F3O2P (±0.9 kJ/mol)**

CP(C)[C@@H](O)[C@H](O)CC(F)(F)F: 0
CP(C)[C@@H](O)[C@@H](O)CC(F)(F)F: 3